## Geometry and vibrations of COC(=O)[C@@H]1C[C@@H]2SC[C@@]23CCN[C@H]3[C@@H]1C(C)=O, C13H19NO3S (computed, gas phase, Å, at the energy minimum)

Harmonic vibrations (cm^-1): 57, 62, 70, 93, 108, 129, 147, 153, 165, 174, 194, 201, 247, 268, 297, 337, 341, 350, 383, 410, 453, 475, 537, 546, 581, 592, 611, 637, 653, 700, 738, 775, 808, 838, 858, 869, 897, 905, 940, 952, 984, 987, 991, 1013, 1026, 1042, 1054, 1078, 1095, 1106, 1138, 1148, 1159, 1185, 1188, 1208, 1216, 1222, 1227, 1242, 1250, 1251, 1277, 1282, 1294, 1310, 1313, 1341, 1363, 1385, 1386, 1392, 1396, 1412, 1444, 1475, 1478, 1484, 1486, 1491, 1494, 1496, 1507, 1534, 1755, 1778, 2993, 3023, 3029, 3044, 3052, 3053, 3055, 3062, 3064, 3072, 3087, 3101, 3108, 3121, 3134, 3148, 3164, 3179, 3568
Zero-point energy: 195.8 kcal/mol
Entropy at 298.15 K (vibrations below 60 cm^-1 counted as 60): 551.9 J/(mol K)
Rotational constants (GHz): 0.492, 0.431, 0.283

37
COC(=O)[C@@H]1C[C@@H]2SC[C@@]23CCN[C@H]3[C@@H]1C(C)=O C13H19NO3S
C -2.2761 0.1752 1.7128
C -1.4821 2.1381 0.2188
C 1.8264 -1.6153 0.7806
H 2.7242 0.3242 -3.8096
H -2.4565 2.5817 0.4219
C -1.2597 -1.0816 -1.4482
H -2.4008 -0.9100 1.6915
N -0.0513 0.2309 2.4374
C 0.2102 -1.2641 -1.0857
C -1.4051 0.5834 2.8886
O 2.0898 0.2322 -1.3299
H -0.2467 -1.8877 0.8956
C -0.0002 0.2292 0.9582
H 2.7535 0.2446 1.2961
H -2.9390 0.1641 -0.9591
C 1.6834 0.6279 -3.8797
C 2.7187 -0.7819 1.6563
H 2.3212 -0.7816 2.6706
H -1.8129 -1.9269 -1.0293
O 0.8500 -0.2642 -3.1310
C 0.4097 -1.1452 0.4289
H 1.5746 1.6390 -3.4949
H 3.7154 -1.2119 1.6493
H -3.2626 0.6362 1.7243
S -1.2807 1.8039 -1.5717
C -1.4315 0.6292 0.5316
H -1.5206 1.6574 3.0735
H 0.5184 -2.2701 -1.3797
H -1.3981 -1.1114 -2.5283
H -1.6516 0.0546 3.8078
H 0.7104 0.9667 0.5837
H 1.3308 0.5660 -4.9026
O 2.1939 -2.6894 0.3529
H 0.6410 0.8525 2.8264
C 1.1475 -0.3346 -1.8279
H -0.6930 2.7484 0.6531
C -1.8505 0.1905 -0.8820